## Calculated geometry and vibrations (isolated molecules, Å, at the energy minimum)

### C=CCc1cccc(/C=C\[C@H]2CO2)c1, C13H14O

28
C13H14O
C -1.770 1.570 -4.012
C -0.928 0.864 -3.260
C -1.267 0.305 -1.911
C -0.370 0.844 -0.819
C -0.201 2.219 -0.659
C 0.634 2.711 0.337
C 1.305 1.839 1.184
C 1.133 0.458 1.058
C 1.848 -0.443 1.974
C 1.392 -1.594 2.488
C 0.043 -2.160 2.303
C -0.144 -3.590 2.029
O -0.373 -3.068 3.334
C 0.303 -0.021 0.039
H -2.779 1.777 -3.679
H -1.477 1.955 -4.978
H 0.079 0.677 -3.616
H -1.176 -0.783 -1.931
H -2.309 0.536 -1.680
H -0.709 2.899 -1.329
H 0.767 3.778 0.449
H 1.960 2.225 1.953
H 2.838 -0.120 2.272
H 2.033 -2.169 3.145
H -0.736 -1.481 1.980
H -1.030 -3.917 1.500
H 0.730 -4.223 1.937
H 0.206 -1.089 -0.107

Frequencies (harmonic, cm-1): 21, 33, 54, 78, 95, 150, 167, 217, 274, 288, 331, 364, 406, 437, 495, 516, 532, 595, 660, 688, 718, 751, 774, 818, 845, 863, 907, 916, 933, 935, 937, 958, 983, 992, 998, 1016, 1021, 1096, 1109, 1121, 1129, 1158, 1175, 1186, 1190, 1239, 1244, 1264, 1280, 1312, 1322, 1336, 1346, 1367, 1456, 1462, 1473, 1483, 1521, 1528, 1628, 1651, 1692, 1694, 3030, 3074, 3105, 3141, 3152, 3153, 3156, 3173, 3175, 3176, 3183, 3200, 3201, 3236
Zero-point energy: 146.4 kcal/mol
Entropy at 298.15 K (vibrations below 60 cm^-1 counted as 60): 482.7 J/(mol K)
Rotational constants (GHz): 1.118, 0.358, 0.286

### O=C(C[SiH3])CC(O)O, C4H10O3Si

18
C4H10O3Si
O 0.596 1.856 0.436
C -0.273 1.027 0.231
C -1.128 0.497 1.331
Si -0.572 -1.210 1.933
C -0.481 0.472 -1.166
C 0.844 -0.025 -1.729
O 1.786 0.983 -1.888
O 1.285 -1.018 -0.820
H -2.160 0.386 0.991
H -1.092 1.184 2.176
H -0.806 -2.222 0.890
H -1.408 -1.530 3.108
H 0.844 -1.180 2.329
H -1.200 -0.345 -1.158
H -0.860 1.270 -1.804
H 0.699 -0.463 -2.718
H 1.731 1.539 -1.095
H 2.196 -1.221 -1.048

Frequencies (harmonic, cm-1): 50, 64, 132, 163, 193, 221, 319, 344, 395, 470, 519, 535, 570, 594, 664, 703, 768, 834, 889, 931, 936, 950, 960, 972, 1072, 1078, 1112, 1162, 1203, 1224, 1271, 1344, 1388, 1415, 1450, 1468, 1505, 1739, 2254, 2276, 2287, 3049, 3061, 3073, 3122, 3127, 3669, 3831
Zero-point energy: 87.7 kcal/mol
Entropy at 298.15 K (vibrations below 60 cm^-1 counted as 60): 404.6 J/(mol K)
Rotational constants (GHz): 2.702, 1.143, 0.953

### CC(=O)C[S@](C)=O, C4H8O2S

15
C4H8O2S
C 0.065 -0.741 1.935
C -0.470 0.296 0.996
O -1.653 0.512 0.842
C 0.550 1.047 0.169
S 1.044 0.118 -1.324
C -0.583 -0.030 -2.064
O 1.445 -1.241 -0.890
H 0.640 -1.461 1.349
H -0.752 -1.227 2.459
H 0.750 -0.281 2.648
H 0.141 1.997 -0.172
H 1.484 1.203 0.707
H -1.246 -0.579 -1.399
H -0.435 -0.574 -2.993
H -0.980 0.963 -2.265

Frequencies (harmonic, cm-1): 39, 116, 167, 178, 209, 265, 318, 371, 412, 494, 587, 669, 700, 821, 859, 953, 968, 1013, 1050, 1110, 1158, 1215, 1273, 1344, 1398, 1444, 1451, 1470, 1479, 1482, 1762, 3034, 3052, 3072, 3108, 3144, 3159, 3166, 3167
Zero-point energy: 73.9 kcal/mol
Entropy at 298.15 K (vibrations below 60 cm^-1 counted as 60): 379.1 J/(mol K)
Rotational constants (GHz): 3.343, 1.737, 1.434

### CO[C@H]1C[C@H](C(N)=O)OC1=O, C6H9NO4

20
C6H9NO4
C 1.604 2.719 -0.113
O 0.397 1.972 -0.052
C 0.509 0.805 0.732
C -0.851 0.153 0.811
C -0.901 -0.627 -0.503
C -1.799 -1.844 -0.418
N -1.187 -3.038 -0.550
O -2.988 -1.693 -0.214
O 0.463 -1.001 -0.773
C 1.320 -0.234 -0.046
O 2.506 -0.377 -0.092
H 1.389 3.601 -0.708
H 2.408 2.147 -0.579
H 1.916 3.021 0.889
H 0.976 1.018 1.696
H -0.888 -0.539 1.653
H -1.657 0.873 0.900
H -1.254 0.000 -1.320
H -0.213 -3.087 -0.783
H -1.751 -3.867 -0.531

Frequencies (harmonic, cm-1): 43, 66, 88, 120, 166, 200, 253, 285, 325, 343, 389, 441, 488, 546, 624, 673, 709, 736, 752, 857, 896, 926, 1004, 1021, 1069, 1089, 1114, 1145, 1191, 1205, 1208, 1246, 1297, 1318, 1348, 1361, 1374, 1424, 1481, 1484, 1502, 1520, 1617, 1774, 1849, 3020, 3062, 3078, 3095, 3100, 3157, 3166, 3604, 3744
Zero-point energy: 99.5 kcal/mol
Entropy at 298.15 K (vibrations below 60 cm^-1 counted as 60): 430.8 J/(mol K)
Rotational constants (GHz): 2.327, 0.723, 0.595